Computed bonds broken and formed (isolated molecules, 298.15 K, bond dissociation enthalpies in kJ/mol, machine-learned potential, ±2 kJ/mol)

N#Cc1ccco1 (2-cyanofuran) + N (ammonia) → N#Cc1ccc(N)o1 + [H][H] (hydrogen): ΔH 42.4 kJ/mol
  broken: C-H in N#Cc1ccco1 (2-cyanofuran) 504.3, N-H in N (ammonia) 448.6
  formed: C-N in N#Cc1ccc(N)o1 475.1, H-H in [H][H] (hydrogen) 435.4

O=C(O)CCCCC(=O)O + F (hydrogen fluoride) → O=C(O)CCCF + CC(=O)O (acetic acid): ΔH 38.9 kJ/mol
  broken: C-C in O=C(O)CCCCC(=O)O 357.2, F-H in F (hydrogen fluoride) 570.3
  formed: C-F in O=C(O)CCCF 476.0, C-H in CC(=O)O (acetic acid) 412.6